Computed isomers of C6H12O (isolated molecules, 298.15 K, from a machine-learned potential, ±0.7 kJ/mol)

isomer,ΔH relative to the lowest isomer listed (kJ/mol)
C[C@H]1CCC[C@H]1O,0
C[C@H]1CCC[C@@H]1O,1